**Reaction thermochemistry, computed (gas phase, 298.15 K, from a machine-learned potential, ±4 kJ/mol)**

| reaction | type | ΔH (kJ/mol) | ΔG (kJ/mol) |
| --- | --- | --- | --- |
| CC(C)(C)C12CCCC1CC2 + [H][H] -> CCC1(C(C)(C)C)CCCC1 | opening of the four-membered ring with hydrogen | -108 | -73 |
| CC(C)(C)C12CCCC1CC2 + [H][H] -> CC(C)(C)C1CCCCCC1 | opening of the four-membered ring with hydrogen | -110 | -76 |
| CC(C)(C)C12CCCC1CC2 + ClCl -> CC(C)(C)C12CCC1CC(Cl)C2 + Cl | chlorination of a saturated carbon | -132 | -130 |
| CC(C)(C)C12CCCC1CC2 + ClCl -> CC(C)(C)C12CCCC1(Cl)CC2 + Cl | chlorination of a saturated carbon | -130 | -127 |
| CC(C)(C)C12CCCCCC(Cl)C1(F)NCC2 + ClCl -> CC(C)(C)C12CCNC1(F)C(Cl)CCCC(Cl)C2 + Cl | chlorination of a saturated carbon | -124 | -121 |
| CC(C)(C)C12CCCCCC(Cl)C1(F)NCC2 + O -> CC(C)(C)C12CCCCCC(O)C1(F)NCC2 + Cl | exchange of chlorine for hydroxyl | 1 | 4 |
| CC(C)(C)C12CCCCCC(Cl)C1(F)NCC2 + ClCl -> CC(C)(C)C12CCNC1(F)C(Cl)CCCCC2Cl + Cl | chlorination of a saturated carbon | -99 | -93 |
| CC(C)(C)C12CCCCCC(Cl)C1(F)NCC2 -> CC(C)(C)C12CCCCC=CC1(F)NCC2 + Cl | loss of hydrogen chloride | 36 | -10 |
| CC(C)(C)C12CCSCC1CCC2F + ClCl -> CC(C)(C)C12CCSCC1CC(Cl)C2F + Cl | chlorination of a saturated carbon | -120 | -117 |
| CC(C)(C)C12CCSCC1CCC2F + OO -> CC(C)(C)C12CCS(=O)CC1CCC2F + O | oxidation of the sulfur atom with hydrogen peroxide | -220 | -214 |
| CC(C)(C)C12CCSCC1CCC2F + C -> CC(C)C + CC12CCSCC1CCC2F | exchange of groups with methane | -20 | -33 |
| CC(C)(C)C12CCSCC1CCC2F + ClCl -> CC(C)(C)C12CCSCC1(Cl)CCC2F + Cl | chlorination of a saturated carbon | -104 | -100 |
| CC(C)(C)C12COC(C(N)=O)CC1CCS2 + O -> CC(C)(C)C12COC(C(=O)O)CC1CCS2 + N | hydrolysis of the C(=O)-N bond | 17 | 21 |
| CC(C)(C)C12COC(C(N)=O)CC1CCS2 + ClCl -> CC(C)(C)C12COC(C(N)=O)CC1C(Cl)CS2 + Cl | chlorination of a saturated carbon | -130 | -125 |
| CC(C)(C)C12COC(C(N)=O)CC1CCS2 + OO -> CC(C)(C)C12COC(C(N)=O)CC1CCS2=O + O | oxidation of the sulfur atom with hydrogen peroxide | -213 | -204 |
| CC(C)(C)C12COC(C(N)=O)CC1CCS2 + C -> CC1CC2CCSC2(C(C)(C)C)CO1 + NC=O | exchange of groups with methane | 36 | 26 |
| CC(C)(C)C12NCSCC1CCCC2C(N)=O + ClCl -> CC(C)(C)C12NCSC(Cl)C1CCCC2C(N)=O + Cl | chlorination of a saturated carbon | -112 | -111 |
| CC(C)(C)C12NCSCC1CCCC2C(N)=O + C -> CC(C)C + CC12NCSCC1CCCC2C(N)=O | exchange of groups with methane | -55 | -68 |
| CC(C)(C)C12NCSCC1CCCC2C(N)=O + OO -> CC(C)(C)C12NCS(=O)CC1CCCC2C(N)=O + O | oxidation of the sulfur atom with hydrogen peroxide | -223 | -217 |
| CC(C)(C)C12NCSCC1CCCC2C(N)=O + O -> CC(C)(C)C12NCSCC1CCCC2C(=O)O + N | hydrolysis of the C(=O)-N bond | 5 | 6 |
| CC(C)(C)C1CC(C(=O)O)CCC1O -> CC(C)(C)C1CC(C(=O)O)CCC1=O + [H][H] | loss of hydrogen from the alcohol | 60 | 22 |
| CC(C)(C)C1CC(C(=O)O)CCC1O + CN -> CNC(=O)C1CCC(O)C(C(C)(C)C)C1 + O | condensation of the acid with methylamine | -24 | -23 |
| CC(C)(C)C1CC(C(=O)O)CCC1O + ClCl -> CC(C)(C)C1CC(C(=O)O)CC(Cl)C1O + Cl | chlorination of a saturated carbon | -137 | -135 |
| CC(C)(C)C1CC(C(=O)O)CCC1O + ClCl -> CC(C)(C)C1C(O)CCC(C(=O)O)C1Cl + Cl | chlorination of a saturated carbon | -119 | -115 |